Bond dissociation enthalpies (calculated, gas phase, 298.15 K, some bonds left out, ±0.02 eV)

**CC(C)(C)N1CCOC(Cl)C1**

bond: radicals formed, bond dissociation enthalpy (eV)
- C-H: [CH2]C(C)(C)N1CCOC(Cl)C1 + [H], 4.421
- C-H: CC(C)(C)N1C[CH]OC(Cl)C1 + [H], 4.289
- C-H: CC(C)(C)N1CCO[C](Cl)C1 + [H], 4.200
- C-H: CC(C)(C)N1[CH]COC(Cl)C1 + [H], 3.992
- C-Cl: CC(C)(C)N1C[CH]OCC1 + [Cl], 3.688
- C-C: [CH3] + C[C](C)N1CCOC(Cl)C1, 3.533
- C-N: C[C](C)C + ClC1C[N]CCO1, 3.348

**CC(C)(C)N1CCOC(F)C1**

- C-F: CC(C)(C)N1C[CH]OCC1 + [F], 5.119
- C-H: [CH2]C(C)(C)N1CCOC(F)C1 + [H], 4.398
- C-H: CC(C)(C)N1CCO[C](F)C1 + [H], 4.295
- C-H: CC(C)(C)N1C[CH]OC(F)C1 + [H], 4.290
- C-C: [CH3] + C[C](C)N1CCOC(F)C1, 3.528
- C-N: C[C](C)C + FC1C[N]CCO1, 3.322

**CC(C)(C)N1CCOC(N)C1**

- N-H: CC(C)(C)N1CCOC([NH])C1 + [H], 4.453
- C-H: [CH2]C(C)(C)N1CCOC(N)C1 + [H], 4.396
- C-H: CC(C)(C)N1C[CH]OC(N)C1 + [H], 4.182
- C-H: CC(C)(C)N1CCO[C](N)C1 + [H], 4.150
- C-H: CC(C)(C)N1[CH]COC(N)C1 + [H], 3.993
- C-H: CC(C)(C)N1[CH]C(N)OCC1 + [H], 3.978
- C-N: CC(C)(C)N1C[CH]OCC1 + [NH2], 3.956
- C-C: [CH3] + C[C](C)N1CCOC(N)C1, 3.519
- C-N: C[C](C)C + NC1C[N]CCO1, 3.306

**CC(C)(C)N1CCOC(O)C1**

- O-H: CC(C)(C)N1CCOC([O])C1 + [H], 4.654
- C-H: [CH2]C(C)(C)N1CCOC(O)C1 + [H], 4.400
- C-O: CC(C)(C)N1C[CH]OCC1 + [OH], 4.383
- C-H: CC(C)(C)N1C[CH]OC(O)C1 + [H], 4.183
- C-H: CC(C)(C)N1CCO[C](O)C1 + [H], 4.174
- C-H: CC(C)(C)N1[CH]COC(O)C1 + [H], 4.058
- C-H: CC(C)(C)N1[CH]C(O)OCC1 + [H], 4.042
- C-C: [CH3] + C[C](C)N1CCOC(O)C1, 3.563
- C-N: C[C](C)C + OC1C[N]CCO1, 3.382